## Geometry (computed, isolated molecules, Å, at the energy minimum)

### C=C(CO/C=C\c1ccc(C)cc1)C(C)C, C15H20O

36
C=C(CO/C=C\c1ccc(C)cc1)C(C)C
H 3.1554 -3.9797 -0.6226
H -0.4759 4.4261 -0.8092
O -1.2517 0.1366 1.5497
H -1.3927 1.8632 -2.1745
C 2.2598 -3.3777 -0.5358
H 0.5528 3.3154 -1.7110
H -2.5075 2.8295 -1.2033
H -0.9151 -1.2216 -0.2020
H 0.8841 -5.3344 -2.5001
C 0.1403 -2.6677 -1.3745
C -0.0820 -0.0039 2.2266
H -2.0438 1.5246 2.8689
H 2.8889 -2.4770 1.3005
C -1.1613 2.5426 1.1984
H -1.3917 3.7184 2.9280
H -2.8907 1.2682 1.3363
H -2.3052 1.1028 -0.8771
C 0.9677 -1.7321 0.7029
C 0.1536 3.5389 -0.7226
H 0.0168 0.6105 3.1149
H 1.0140 -3.9633 -3.5938
C -0.6428 2.3504 -0.2064
H 1.7363 -0.8823 2.5417
H -0.6371 -2.7137 -2.1272
H -0.5200 4.5349 1.5232
C -0.0214 -1.8191 -0.2876
C 0.8898 -0.8529 1.8679
C 2.1085 -2.5289 0.5519
C 1.4201 -4.4021 -2.6837
C -1.0108 3.6575 1.9170
H 0.0233 1.4818 -0.1754
H 0.9899 3.7763 -0.0665
C 1.2766 -3.4639 -1.5192
C -1.9092 1.3790 1.7939
C -1.7840 2.0134 -1.1688
H 2.4651 -4.6500 -2.8605

Rotational constants (GHz): 0.976, 0.256, 0.232

### C=C(CO/C=C/c1ccc(C)cc1)C1CCC1, C16H20O

37
C=C(CO/C=C/c1ccc(C)cc1)C1CCC1
C -1.6468 5.2378 -0.3695
H -1.6532 4.3368 2.1733
C -0.7297 1.4887 0.4140
H -2.6714 5.5986 -0.3207
H -0.0277 -2.7689 -1.8395
H -1.1373 2.6819 2.8286
H 1.3321 -7.2197 -0.8734
H 2.9866 -6.6751 -0.6267
H 0.6929 4.1128 -0.8686
C 0.4572 -3.2559 -1.0029
H -1.0781 5.6514 0.4625
H -0.0287 -0.6658 -0.6710
H 0.0391 -1.0094 2.3865
C -1.4202 3.7165 -0.4801
H 1.4594 -2.6813 2.1732
C 0.8772 -4.5740 -1.1265
H 2.0080 -7.1527 0.7551
H -2.2309 3.2729 -1.0667
C -1.1730 2.8832 0.7356
C -0.8707 5.4000 -1.6948
H 0.7184 -5.0983 -2.0605
H 0.1996 1.5192 -0.1669
C -0.0897 -0.5285 1.4272
C 1.4942 -5.2341 -0.0660
C 1.9790 -6.6488 -0.2094
O -0.5261 0.7407 1.5947
C 0.6342 -2.5463 0.1880
C 0.1555 -1.1618 0.2719
H -1.5411 5.3690 -2.5523
C 1.6807 -4.5246 1.1206
H 2.1674 -5.0098 1.9573
H -1.4860 0.9964 -0.2094
C 1.2686 -3.2054 1.2465
H -0.2063 6.2547 -1.7922
C -0.2333 4.0186 -1.4363
H -0.0727 3.3564 -2.2847
C -1.3270 3.3244 1.9829

Rotational constants (GHz): 1.497, 0.136, 0.127

### C=C(CO/C=C\c1ccc(Cl)cc1)C(F)(F)F, C12H10ClF3O

27
C=C(CO/C=C\c1ccc(Cl)cc1)C(F)(F)F
C 2.9851 -2.9871 -1.0889
C -0.3400 -0.2095 -1.5305
H 3.3902 -0.7134 0.2791
H 0.0482 -0.4294 -2.5185
C 2.3534 -0.8889 0.0394
H -1.4668 3.5094 -0.7177
F 2.6865 -4.2033 -0.6042
H 0.4864 -2.5140 -2.0729
C -1.6270 2.8711 0.1412
H -0.7805 1.7170 -2.0449
C 0.5574 -2.2961 -1.0032
F 4.2290 -2.7028 -0.7147
O -0.3300 -1.2530 -0.6558
C 1.9814 -1.9713 -0.6354
H 0.2229 -3.1781 -0.4599
F 2.9853 -3.1002 -2.4274
H -2.3306 4.4823 1.3829
C -1.5587 0.6995 1.1659
C -2.3152 2.6048 2.4157
C -1.3356 1.5045 0.0400
H -2.2161 0.6204 3.2108
H -1.3586 -0.3586 1.1167
C -2.0447 1.2453 2.3468
H 1.6180 -0.1657 0.3593
Cl -2.9159 3.2837 3.8904
C -2.1120 3.4270 1.3157
C -0.8121 1.0063 -1.2299

Rotational constants (GHz): 1.111, 0.134, 0.128

### C=C(CO/C=C/c1ccc(Cl)cc1)NC(C)=O, C13H14ClNO2

31
C=C(CO/C=C/c1ccc(Cl)cc1)NC(C)=O
C -2.4409 2.5665 0.4018
H -1.1206 1.8320 1.7726
C 1.5908 -1.3363 -0.7131
C -1.4455 -0.5421 2.2321
O -0.1095 -0.0777 2.3924
H -0.4711 -1.3044 -0.0109
C 2.9369 -1.4803 -0.3602
H -3.2501 -1.4539 0.5209
C 1.2437 -1.4842 -2.0591
H 1.9274 -1.8425 -4.0684
H 3.2324 -1.4185 0.6780
C 0.5391 -1.0367 0.2656
C 0.7816 -0.3964 1.4152
H 4.9457 -1.8379 -1.0415
H -0.7974 3.8955 0.8996
N -1.9059 1.5821 1.1953
H -3.7467 0.1563 -0.2768
Cl 4.7414 -2.1653 -3.8521
H 0.2072 -1.3832 -2.3527
C -3.1303 -0.3845 0.4183
C 3.5336 -1.8523 -2.6517
H -2.3892 4.4079 1.4697
H -1.4546 -1.6069 1.9976
C 2.2037 -1.7388 -3.0298
C 3.9081 -1.7284 -1.3198
O -3.3285 2.3663 -0.4011
H -1.8982 -0.3877 3.2102
H 1.7673 -0.0428 1.6833
C -2.2190 0.2210 1.1856
H -1.9967 4.5368 -0.2465
C -1.8551 3.9364 0.6455

Rotational constants (GHz): 0.811, 0.154, 0.145